**Bond lengths and angles (calculated, gas phase, atoms numbered as in the SMILES, hydrogens last)**

NC[C@H]1C[C@H]2CCCN[C@@H]2[C@@H]1C(=O)O

| bond | length (Å) |
| --- | --- |
| N1-C2 | 1.473 |
| C2-C3 | 1.516 |
| C3-C4 | 1.540 |
| C4-C5 | 1.522 |
| C5-C6 | 1.516 |
| C6-C7 | 1.531 |
| C7-C8 | 1.532 |
| C8-N9 | 1.462 |
| N9-C10 | 1.446 |
| C10-C11 | 1.531 |
| C11-C12 | 1.513 |
| C12=O13 | 1.205 |
| C12-O14 | 1.341 |
| C11-C3 | 1.565 |
| C10-C5 | 1.529 |

| angle | value (degrees) |
| --- | --- |
| N1-C2-C3 | 109.5 |
| C2-C3-C4 | 115.1 |
| C2-C3-C11 | 111.8 |
| C4-C3-C11 | 105.6 |
| C3-C4-C5 | 103.0 |
| C4-C5-C6 | 119.5 |
| C4-C5-C10 | 100.9 |
| C6-C5-C10 | 109.8 |
| C5-C6-C7 | 108.5 |
| C6-C7-C8 | 111.5 |
| C7-C8-N9 | 114.6 |
| C8-N9-C10 | 109.5 |
| N9-C10-C11 | 117.5 |
| N9-C10-C5 | 116.2 |

NCc1ncc(C(F)F)[nH]1

| bond | length (Å) |
| --- | --- |
| N1-C2 | 1.463 |
| C2-C3 | 1.493 |
| C3:N4 | 1.315 |
| N4:C5 | 1.374 |
| C5:C6 | 1.368 |
| C6-C7 | 1.472 |
| C7-F8 | 1.365 |
| C7-F9 | 1.364 |
| C6:N10 | 1.373 |
| N10:C3 | 1.354 |

| angle | value (degrees) |
| --- | --- |
| N1-C2-C3 | 109.5 |
| C2-C3-N4 | 126.6 |
| C2-C3-N10 | 121.4 |
| N4-C3-N10 | 112.0 |
| C3-N4-C5 | 105.0 |
| N4-C5-C6 | 110.5 |
| C5-C6-C7 | 131.2 |
| C5-C6-N10 | 105.4 |
| C7-C6-N10 | 123.4 |
| C6-C7-F8 | 111.1 |
| C6-C7-F9 | 111.2 |
| F8-C7-F9 | 105.5 |
| C6-N10-C3 | 107.1 |